A relaxed molecule, calculated positions (Å). Atoms in the order of the SMILES, hydrogens last

{"atoms": ["C", "O", "C", "O", "C", "C", "O", "C", "O", "C", "F", "F", "F", "H", "H", "H", "H", "H", "H", "H"],
 "positions": [[1.171, -2.153, 2.413], [0.031, -1.426, 1.927], [0.059, -1.162, 0.622], [0.95, -1.49, -0.12], [-1.191, -0.431, 0.201], [-1.112, 0.18, -1.175], [-1.999, 0.022, -1.983], [0.078, 1.054, -1.589], [-0.118, 1.556, -2.869], [0.269, 2.211, -0.618], [0.65, 1.754, 0.588], [1.201, 3.051, -1.041], [-0.861, 2.902, -0.44], [2.08, -1.589, 2.224], [1.004, -2.272, 3.476], [1.235, -3.119, 1.921], [-2.027, -1.128, 0.206], [-1.409, 0.349, 0.931], [0.984, 0.444, -1.534], [-0.993, 1.247, -3.141]]}

Bonds of each atom but hydrogen, with their lengths:
C1: O2 1.437, H14 1.086, H15 1.083, H16 1.086
O2: C1 1.437, C3 1.332
C3: O2 1.332, O4 1.205, C5 1.508
O4: C3 1.205
C5: C3 1.508, C6 1.508, H17 1.088, H18 1.090
C6: C5 1.508, O7 1.210, C8 1.533
O7: C6 1.210
C8: C6 1.533, O9 1.389, C10 1.522, H19 1.094
O9: C8 1.389, H20 0.967
C10: C8 1.522, F11 1.345, F12 1.324, F13 1.336
F11: C10 1.345
F12: C10 1.324
F13: C10 1.336

Double bonds: C3=O4, C6=O7

SMILES: COC(=O)CC(=O)[C@@H](O)C(F)(F)F